## Calculated enthalpies of isomers (gas phase, 298.15 K)

### C15H19N7S (±0.04 eV)

isomer,ΔH relative to the lowest isomer listed (eV)
CN(C)[C@H](CCc1cccc2ncnnc12)c1cc(NN)ns1,0.000
c1ncc2cc(/N=N/[C@H]3C[C@H]4NCCCC[C@@H]4CS3)nnc2n1,0.553

### C7H13FN2O (±0.009 eV)

isomer,ΔH relative to the lowest isomer listed (eV)
CC(=O)N[C@H]1CCC[C@H](F)N1,0.000
CC(=O)N[C@H]1CCC[C@@H](F)N1,0.103

### C9H11NO (±0.02 eV)

isomer,ΔH relative to the lowest isomer listed (eV)
CC(=O)Nc1cccc(C)c1,0.000
CC(=O)Cc1ccc(N)cc1,0.458
CC(C)(C)c1ccc(C#N)o1,1.270
CC(=O)c1ccc(C2CC2)[nH]1,1.340
CC#Cc1ccc(N(C)C)o1,3.163

### C8H17N3O (±0.01 eV)

isomer,ΔH relative to the lowest isomer listed (eV)
CC(=O)C[C@]1(N)CCC[C@H]1NN,0.000
CC(=O)C[C@]1(N)CCC[C@@H]1NN,0.004

### C4H6ClF3O3 (±0.009 eV)

isomer,ΔH relative to the lowest isomer listed (eV)
O[C@H](Cl)[C@H](O)COC(F)(F)F,0.000
O[C@@H](COC(F)(F)F)[C@H](O)Cl,0.034

### C15H29N4OPS (±0.014 eV)

isomer,ΔH relative to the lowest isomer listed (eV)
C[C@H]1CCNC[C@H](NC(=O)[C@]23CCS[C@H]2CN(P(C)C)C3)N1,0.000
C[C@H]1CCNC[C@@H](NC(=O)[C@]23CCS[C@H]2CN(P(C)C)C3)N1,0.080
C[C@H]1CCNC[C@H](NC(=O)[C@@]23CCS[C@H]2CN(P(C)C)C3)N1,0.559
C[C@H]1CCNC[C@H](NC(=O)[C@]23CCS[C@@H]2CN(P(C)C)C3)N1,0.640